# Heats of reaction (computed, isolated molecules, 298.15 K, ±0.7 kcal/mol)

reaction	type	heat of reaction (kcal/mol)
FC(F)(F)C1CCCC(Cc2ccccc2)C1 + chlorine, ClCl = FC(F)(F)C1CCCC(Cc2cccc(Cl)c2)C1 + hydrogen chloride, Cl	chlorination of the aromatic ring	-29.6
C#Cc1ccc(C=O)cn1 + nitric acid, O[N+](=O)[O-] = C#Cc1cc([N+](=O)[O-])c(C=O)cn1 + water, O	nitration of the aromatic ring with nitric acid	-21.6
CC(C)NC(N)=O + water, O = CC(C)N + NC(=O)O	hydrolysis of the C(=O)-N bond	3.5
Cc1cccc(Cl)c1 + nitric acid, O[N+](=O)[O-] = Cc1ccc([N+](=O)[O-])c(Cl)c1 + water, O	nitration of the aromatic ring with nitric acid	-23.7
CS(=O)(=O)CC=Cc1cccc(C2CC2)c1 + bromine, BrBr = CS(=O)(=O)CC(Br)C(Br)c1cccc(C2CC2)c1	addition of bromine to the C=C bond	-22.5
CCC(C)(C)O + methane, C = ethane, CC + tert-butanol, CC(C)(C)O	exchange of groups with methane	1.9